# Bond lengths and angles, computed (isolated molecules, atoms numbered as in the SMILES, hydrogens last)

## CC(=O)NC[C@@H](C#N)C(C)(C)C

bond: length (Å)
- C1-C2: 1.506
- C2=O3: 1.219
- C2-N4: 1.362
- N4-C5: 1.445
- C5-C6: 1.538
- C6-C7: 1.468
- C7#N8: 1.157
- C6-C9: 1.548
- C9-C10: 1.528
- C9-C11: 1.528
- C9-C12: 1.527

angle: value (degrees)
- C1-C2-O3: 122.5
- C1-C2-N4: 115.9
- O3-C2-N4: 121.6
- C2-N4-C5: 120.0
- N4-C5-C6: 111.8
- C5-C6-C7: 107.9
- C5-C6-C9: 115.3
- C7-C6-C9: 111.4
- C6-C7-N8: 177.3
- C6-C9-C10: 108.3
- C6-C9-C11: 108.9
- C6-C9-C12: 111.2
- C10-C9-C11: 108.8
- C10-C9-C12: 109.5

## CC(=O)NC[C@@H](C#N)C1CC1

bond: length (Å)
- C1-C2: 1.507
- C2=O3: 1.220
- C2-N4: 1.362
- N4-C5: 1.443
- C5-C6: 1.535
- C6-C7: 1.468
- C7#N8: 1.157
- C6-C9: 1.508
- C9-C10: 1.499
- C10-C11: 1.504
- C11-C9: 1.502

angle: value (degrees)
- C1-C2-O3: 122.8
- C1-C2-N4: 115.7
- O3-C2-N4: 121.5
- C2-N4-C5: 120.0
- N4-C5-C6: 112.8
- C5-C6-C7: 109.3
- C5-C6-C9: 111.6
- C7-C6-C9: 111.5
- C6-C7-N8: 177.1
- C6-C9-C10: 119.2
- C6-C9-C11: 117.5
- C10-C9-C11: 60.2
- C9-C10-C11: 60.0
- C10-C11-C9: 59.8